Conformers, computed (isolated molecules, atoms numbered as in the SMILES, hydrogens last, machine-learned potential, ±0.4 kJ/mol):

**Br[C@@H]1C=CCC[C@H]1c1ccncc1**

conformer,shape,energy above the lowest (kJ/mol)
1,C6-C7-C8-C9 58°,0.0
2,C6-C7-C8-C9 100°,0.5

**Br[C@@H]1CC=CCC1**

conformer,shape,energy above the lowest (kJ/mol)
1,differs in other angles,0.0
2,differs in other angles,1.6